Computed conformers (isolated molecules, atoms numbered as in the SMILES, hydrogens last, ±0.4 kJ/mol)

**FC(F)(F)/C=C/Cc1ccccc1**

conformer: shape, energy above the lowest (kJ/mol)
- 1: F1-C2-C5-C6 -120°; C5-C6-C7-C8 0°; C6-C7-C8-C9 -89°, 0.00
- 2: F1-C2-C5-C6 -122°; C5-C6-C7-C8 -122°; C6-C7-C8-C9 60°, 2.44
- 3: F1-C2-C5-C6 -122°; C5-C6-C7-C8 120°; C6-C7-C8-C9 98°, 2.84

**FC(F)(F)/C=C\c1cccs1**

- 1: F1-C2-C5-C6 56°; C5-C6-C7-C8 6°, 0.00
- 2: F1-C2-C5-C6 -60°; C5-C6-C7-C8 -179°, 0.70

**FC(F)(F)O/C=C\Cl**

- 1: F1-C2-O5-C6 -180°; C2-O5-C6-C7 -172°, 0.00
- 2: F1-C2-O5-C6 62°; C2-O5-C6-C7 -1°, 21.45

**FC(F)(F)O/C=C/[SiH3]**

- 1: F1-C2-O5-C6 -60°; C2-O5-C6-C7 -179°, 0.00
- 2: F1-C2-O5-C6 -61°; C2-O5-C6-C7 0°, 4.19